Reaction energies, calculated (isolated molecules, 298.15 K, ±0.5 to 1 kcal/mol)

reaction: type; heat of reaction (kcal/mol); ΔG (kcal/mol)
- Cc1ccc(C(=O)C(=O)c2ccco2)cc1 + C -> Cc1ccc(C)cc1 + O=CC(=O)c1ccco1: exchange of groups with methane; 10.5; 7.3
- Cc1ccc(C(=O)C(=O)c2ccco2)cc1 + NO -> Cc1ccc(C(=NO)C(=O)c2ccco2)cc1 + O: oxime formation; -9.8; -8.1
- Cc1ccc(C(=O)C(=O)c2ccco2)cc1 + O[N+](=O)[O-] -> Cc1ccc(C(=O)C(=O)c2ccco2)cc1[N+](=O)[O-] + O: nitration of the aromatic ring with nitric acid; -27.2; -24.7
- Cc1ccc(C(=O)C(=O)c2ccco2)cc1 + ClCl -> Cc1ccc(C(=O)C(=O)c2occc2Cl)cc1 + Cl: chlorination of the aromatic ring; -23.9; -23.1
- Cc1ccc(C(=O)C(N)=O)cc1 + CN -> CN=C(C(N)=O)c1ccc(C)cc1 + O: imine formation with methylamine; -2.6; -1.4
- Cc1ccc(C(=O)C(N)=O)cc1 + C#N -> Cc1ccc(C(O)(C#N)C(N)=O)cc1: addition of hydrogen cyanide to the carbonyl group; -10.1; 1.0
- Cc1ccc(C(=O)C(N)=O)cc1 + O[N+](=O)[O-] -> Cc1ccc(C(=O)C(N)=O)c([N+](=O)[O-])c1 + O: nitration of the aromatic ring with nitric acid; -27.0; -25.3
- Cc1ccc(C(=O)C(N)=O)cc1 + O -> Cc1ccc(C(O)(O)C(N)=O)cc1: hydration of the carbonyl group; -5.0; 6.3
- Cc1ccc(C(=O)C=O)cc1 + ClCl -> O=CC(=O)c1ccc(CCl)cc1 + Cl: chlorination of a saturated carbon; -26.2; -25.2
- Cc1ccc(C(=O)C=O)cc1 + OO -> Cc1ccc(C(=O)C(=O)O)cc1 + O: oxidation of the C(=O)-H group with hydrogen peroxide; -88.4; -86.4
- Cc1ccc(C(=O)C=O)cc1 + O[N+](=O)[O-] -> Cc1ccc(C(=O)C=O)cc1[N+](=O)[O-] + O: nitration of the aromatic ring with nitric acid; -27.0; -24.6
- Cc1ccc(C(=O)C=O)cc1 + O -> Cc1ccc(C(O)(O)C=O)cc1: hydration of the carbonyl group; -7.3; 4.5
- N#CC(=O)C(=O)Br + O -> N#CC(O)(O)C(=O)Br: hydration of the carbonyl group; -10.5; 1.0
- N#CC(=O)C(=O)Br + [H][H] -> N#CC(O)C(=O)Br: hydrogenation of the C=O bond; -26.4; -17.8
- N#CC(=O)C(=O)Br + C -> CC(=O)Br + N#CC=O: exchange of groups with methane; -4.4; -6.6
- N#CC(=O)C(=O)Br + CN -> CN=C(C#N)C(=O)Br + O: imine formation with methylamine; -12.9; -11.7
- N#CC(=O)C(=O)C(=O)O + CN -> CN=C(C(=O)O)C(=O)C#N + O: imine formation with methylamine; -12.7; -11.0
- N#CC(=O)C(=O)C(=O)O + CN -> CN=C(C#N)C(=O)C(=O)O + O: imine formation with methylamine; -14.7; -12.8
- N#CC(=O)C(=O)C(=O)O + C#N -> N#CC(=O)C(O)(C#N)C(=O)O: addition of hydrogen cyanide to the carbonyl group; -17.7; -6.3
- N#CC(=O)C(=O)C(=O)O + CO -> COC(=O)C(=O)C(=O)C#N + O: esterification with methanol; -7.6; -6.5
- N#CC(=O)C=O + NO -> N#CC(C=O)=NO + O: oxime formation; -20.1; -18.2
- N#CC(=O)C=O + C#N -> N#CC(=O)C(O)C#N: addition of hydrogen cyanide to the carbonyl group; -14.8; -3.8
- N#CC(=O)C=O + O -> N#CC(O)(O)C=O: hydration of the carbonyl group; -11.2; 0.4
- N#CC(=O)C=O + CO -> COC(O)C(=O)C#N: addition of methanol to the carbonyl group; -17.0; -4.5